Calculated dissociation curves (gas phase, molecules kept rigid in the shapes that they have in contact, zero with the same shapes far apart, machine-learned potential, ±0.1 kcal/mol):

C=C(C)CCl and COC=O, Cl···H

| distance (Å) | energy (kcal/mol) |
| --- | --- |
| 2.43 | -3.0 |
| 2.63 | -4.5 |
| 2.83 | -4.8 |
| 3.03 | -4.6 |
| 3.23 | -4.1 |
| 3.53 | -3.4 |
| 3.83 | -2.7 |
| 4.33 | -1.8 |
| 4.83 | -1.2 |
| 5.83 | -0.6 |
| 6.83 | -0.3 |
| 8.83 | -0.1 |

C#CCCC and C=O, C···C

| distance (Å) | energy (kcal/mol) |
| --- | --- |
| 2.76 | -1.9 |
| 2.96 | -3.5 |
| 3.16 | -3.8 |
| 3.36 | -3.6 |
| 3.56 | -3.2 |
| 3.86 | -2.5 |
| 4.16 | -1.8 |
| 4.66 | -1.1 |
| 5.16 | -0.7 |
| 6.16 | -0.3 |
| 7.16 | -0.2 |
| 9.16 | -0.1 |

C=CCC(=O)F and CS, C···S

| distance (Å) | energy (kcal/mol) |
| --- | --- |
| 2.98 | -2.4 |
| 3.18 | -4.1 |
| 3.38 | -4.4 |
| 3.58 | -4.2 |
| 3.78 | -3.7 |
| 4.08 | -3.0 |
| 4.38 | -2.3 |
| 4.88 | -1.4 |
| 5.38 | -0.9 |
| 6.38 | -0.4 |
| 7.38 | -0.2 |
| 9.38 | -0.1 |

CSC[N+](=O)[O-] and CCl, S···Cl

| distance (Å) | energy (kcal/mol) |
| --- | --- |
| 3.23 | -2.8 |
| 3.43 | -4.1 |
| 3.63 | -4.5 |
| 3.83 | -4.3 |
| 4.03 | -3.8 |
| 4.33 | -3.1 |
| 4.63 | -2.4 |
| 5.13 | -1.6 |
| 5.63 | -1.0 |
| 6.63 | -0.5 |
| 7.63 | -0.3 |
| 9.63 | -0.1 |

C/N=C/CF and Br, N···H

| distance (Å) | energy (kcal/mol) |
| --- | --- |
| 1.26 | -3.5 |
| 1.46 | -8.5 |
| 1.66 | -9.6 |
| 1.86 | -9.0 |
| 2.06 | -7.8 |
| 2.36 | -5.9 |
| 2.66 | -4.3 |
| 3.16 | -2.4 |
| 3.66 | -1.4 |
| 4.66 | -0.5 |
| 5.66 | -0.2 |
| 7.66 | -0.1 |

CC=O and OO, O···H

| distance (Å) | energy (kcal/mol) |
| --- | --- |
| 1.45 | -2.3 |
| 1.65 | -7.0 |
| 1.85 | -8.0 |
| 2.05 | -7.5 |
| 2.25 | -6.5 |
| 2.55 | -4.9 |
| 2.85 | -3.6 |
| 3.35 | -2.2 |
| 3.85 | -1.4 |
| 4.85 | -0.6 |
| 5.85 | -0.3 |
| 7.85 | -0.1 |